Bond dissociation enthalpy by substituent, computed (isolated molecules, 298.15 K, from a machine-learned potential, ±2 kJ/mol)

| substituent | molecule | product | bond dissociation enthalpy (kJ/mol) |
| --- | --- | --- | --- |
| carboxy | CC(=O)OC(CC#N)C(=O)O | [CH2]C(=O)OC(CC#N)C(=O)O + [H] | 411.9 |
| dimethylamino | CC(=O)OC(CC#N)N(C)C | [CH2]C(=O)OC(CC#N)N(C)C + [H] | 412.3 |
| benzyl | CC(=O)OC(CC#N)Cc1ccccc1 | [CH2]C(=O)OC(CC#N)Cc1ccccc1 + [H] | 412.4 |
| cyclopropyl | CC(=O)OC(CC#N)C1CC1 | [CH2]C(=O)OC(CC#N)C1CC1 + [H] | 412.4 |
| methyl | CC(=O)OC(C)CC#N | [CH2]C(=O)OC(C)CC#N + [H] | 412.5 |
| H | CC(=O)OCCC#N | [CH2]C(=O)OCCC#N + [H] | 412.6 |
| 2-furyl | CC(=O)OC(CC#N)c1ccco1 | [CH2]C(=O)OC(CC#N)c1ccco1 + [H] | 413.0 |
| methylsulfonyl | CC(=O)OC(CC#N)S(C)(=O)=O | [CH2]C(=O)OC(CC#N)S(C)(=O)=O + [H] | 415.9 |

| substituent | molecule | product | bond dissociation enthalpy (kJ/mol) |
| --- | --- | --- | --- |
| methyl | Cc1cccc(S(=O)(=O)NCF)c1 | Cc1cccc([S](=O)=O)c1 + [NH]CF | 308.6 |
| hydroxy | O=S(=O)(NCF)c1cccc(O)c1 | O=[S](=O)c1cccc(O)c1 + [NH]CF | 309.3 |
| mercapto | O=S(=O)(NCF)c1cccc(S)c1 | O=[S](=O)c1cccc(S)c1 + [NH]CF | 309.4 |
| acetamido | CC(=O)Nc1cccc(S(=O)(=O)NCF)c1 | CC(=O)Nc1cccc([S](=O)=O)c1 + [NH]CF | 309.5 |
| methylthio | CSc1cccc(S(=O)(=O)NCF)c1 | CSc1cccc([S](=O)=O)c1 + [NH]CF | 309.5 |
| methoxycarbonyl | COC(=O)c1cccc(S(=O)(=O)NCF)c1 | COC(=O)c1cccc([S](=O)=O)c1 + [NH]CF | 310.1 |
| ethynyl | C#Cc1cccc(S(=O)(=O)NCF)c1 | C#Cc1cccc([S](=O)=O)c1 + [NH]CF | 310.1 |
| chloro | O=S(=O)(NCF)c1cccc(Cl)c1 | O=[S](=O)c1cccc(Cl)c1 + [NH]CF | 310.5 |
| acetyl | CC(=O)c1cccc(S(=O)(=O)NCF)c1 | CC(=O)c1cccc([S](=O)=O)c1 + [NH]CF | 311.0 |
| acetoxy | CC(=O)Oc1cccc(S(=O)(=O)NCF)c1 | CC(=O)Oc1cccc([S](=O)=O)c1 + [NH]CF | 311.0 |
| formyl | O=Cc1cccc(S(=O)(=O)NCF)c1 | O=Cc1cccc([S](=O)=O)c1 + [NH]CF | 311.1 |
| carbamoyl | NC(=O)c1cccc(S(=O)(=O)NCF)c1 | NC(=O)c1cccc([S](=O)=O)c1 + [NH]CF | 311.7 |

| substituent | molecule | product | bond dissociation enthalpy (kJ/mol) |
| --- | --- | --- | --- |
| carbamoyl | CS(=O)(=O)NCC(N)=O | C[S](=O)=O + [NH]CC(N)=O | 306.6 |
| nitro | CS(=O)(=O)NC[N+](=O)[O-] | C[S](=O)=O + [NH]C[N+](=O)[O-] | 309.5 |
| carboxy | CS(=O)(=O)NCC(=O)O | C[S](=O)=O + [NH]CC(=O)O | 311.4 |
| H | CNS(C)(=O)=O | C[NH] + C[S](=O)=O | 312.3 |
| formyl | CS(=O)(=O)NCC=O | C[S](=O)=O + [NH]CC=O | 312.3 |
| chloro | CS(=O)(=O)NCCl | C[S](=O)=O + [NH]CCl | 314.8 |
| methylsulfonyl | CS(=O)(=O)CNS(C)(=O)=O | CS(=O)(=O)C[NH] + C[S](=O)=O | 315.6 |
| cyclopropyl | CS(=O)(=O)NCC1CC1 | C[S](=O)=O + [NH]CC1CC1 | 316.0 |
| amino | CS(=O)(=O)NCN | C[S](=O)=O + [NH]CN | 317.1 |
| methoxy | COCNS(C)(=O)=O | COC[NH] + C[S](=O)=O | 317.8 |
| acetoxy | CC(=O)OCNS(C)(=O)=O | CC(=O)OC[NH] + C[S](=O)=O | 321.0 |
| acetamido | CC(=O)NCNS(C)(=O)=O | CC(=O)NC[NH] + C[S](=O)=O | 326.6 |